**Electron affinities of radicals, calculated (gas phase, 298.15 K, ±3 kJ/mol)**

{"radical": "[CH2]S(=O)(=O)c1cc(N)nnc1N(C)C1(O)CCCC1", "anion": "[CH2-]S(=O)(=O)c1cc(N)nnc1N(C)C1(O)CCCC1", "electron_affinity_kj_per_mol": 278}
{"radical": "CN(c1nnc(N)cc1S(C)(=O)=O)C1([O])CCCC1", "anion": "CN(c1nnc(N)cc1S(C)(=O)=O)C1([O-])CCCC1", "electron_affinity_kj_per_mol": 282}
{"radical": "CN(c1nnc([NH])cc1S(C)(=O)=O)C1(O)CCCC1", "anion": "CN(c1nnc([NH-])cc1S(C)(=O)=O)C1(O)CCCC1", "electron_affinity_kj_per_mol": 283}
{"radical": "CN(c1nncn1CCO)C1CCCCC2=C1[N]C=N2", "anion": "CN(c1nncn1CCO)C1CCCCc2nc[n-]c21", "electron_affinity_kj_per_mol": 321}